Tautomeric equilibria, calculated (isolated molecules, 298.15 K, ±0.3 kcal/mol):

| tautomer A | tautomer B | ΔH (A to B) (kcal/mol) | ΔG (A to B) (kcal/mol) |
| --- | --- | --- | --- |
| C=CC(C#CC)C=O | C=CC(C#CC)=CO | -3.8 | -3.0 |
| C=CC(C#N)C=O | C=CC(C#N)=CO | -3.6 | -2.8 |
| C=CC(C=C)C=O | C=CC(C=C)=CO | -1.1 | 0.0 |